# Effects of one substituent (calculated, isolated molecules, 298.15 K, from a machine-learned potential, ±0.02 eV)

## Bond dissociation enthalpy

| substituent | molecule | product | bond dissociation enthalpy (eV) |
| --- | --- | --- | --- |
| fluoro | O=C(O)C(O)C(=O)OCF | O=C(O)[CH]O + O=[C]OCF | 3.188 |
| chloro | O=C(O)C(O)C(=O)OCCl | O=C(O)[CH]O + O=[C]OCCl | 3.218 |
| methylthio | CSCOC(=O)C(O)C(=O)O | CSCO[C]=O + O=C(O)[CH]O | 3.244 |
| benzyl | O=C(O)C(O)C(=O)OCCc1ccccc1 | O=C(O)[CH]O + O=[C]OCCc1ccccc1 | 3.278 |
| carbamoyl | NC(=O)COC(=O)C(O)C(=O)O | NC(=O)CO[C]=O + O=C(O)[CH]O | 3.393 |

| substituent | molecule | product | bond dissociation enthalpy (eV) |
| --- | --- | --- | --- |
| methoxy | COCOC(=O)CC1CO1 | COC[O] + O=[C]CC1CO1 | 4.202 |
| trifluoromethoxy | O=C(CC1CO1)OCOC(F)(F)F | O=[C]CC1CO1 + [O]COC(F)(F)F | 4.209 |
| H | COC(=O)CC1CO1 | C[O] + O=[C]CC1CO1 | 4.363 |
| allyl | C=CCCOC(=O)CC1CO1 | C=CCC[O] + O=[C]CC1CO1 | 4.370 |
| acetamido | CC(=O)NCOC(=O)CC1CO1 | CC(=O)NC[O] + O=[C]CC1CO1 | 4.390 |

## Oxidation of the C(=O)-H group with hydrogen peroxide with OO

| substituent | molecule | product | reaction enthalpy (eV) |
| --- | --- | --- | --- |
| methoxy | COC(=O)CC(CC=O)OC | COC(=O)CC(CC(=O)O)OC + O | -3.871 |
| 2-thienyl | COC(=O)CC(CC=O)c1cccs1 | COC(=O)CC(CC(=O)O)c1cccs1 + O | -3.855 |
| difluoromethyl | COC(=O)CC(CC=O)C(F)F | COC(=O)CC(CC(=O)O)C(F)F + O | -3.843 |
| acetamido | COC(=O)CC(CC=O)NC(C)=O | COC(=O)CC(CC(=O)O)NC(C)=O + O | -3.833 |
| carboxy | COC(=O)CC(CC=O)C(=O)O | COC(=O)CC(CC(=O)O)C(=O)O + O | -3.802 |